Acidities (computed, isolated molecules, 298.15 K, ±0.5 kcal/mol):

CC(=O)COC(=O)NCC(N)=O:

ion formed                  atom  deprotonation enthalpy (kcal/mol)
CC(=O)COC(=O)[N-]CC(N)=O    N     341.6
[CH2-]C(=O)COC(=O)NCC(N)=O  C     345.7
CC(=O)COC(=O)NCC([NH-])=O   N     346.2
CC(=O)[CH-]OC(=O)NCC(N)=O   C     346.4
CC(=O)COC(=O)N[CH-]C(N)=O   C     360.5

CC(=O)COC(=O)NCC1CC1:

ion formed                 atom  deprotonation enthalpy (kcal/mol)
CC(=O)COC(=O)[N-]CC1CC1    N     351.1
CC(=O)[CH-]OC(=O)NCC1CC1   C     362.3
[CH2-]C(=O)COC(=O)NCC1CC1  C     363.1

CC(=O)COC(=O)NCCN:

ion formed              atom  deprotonation enthalpy (kcal/mol)
CC(=O)COC(=O)[N-]CCN    N     349.1
CC(=O)[CH-]OC(=O)NCCN   C     355.5
[CH2-]C(=O)COC(=O)NCCN  C     362.6